Calculated bonds broken and formed (gas phase, 298.15 K, bond dissociation enthalpies in kJ/mol, from a machine-learned potential, ±2 kJ/mol)

CC(=O)OC1CCN(F)C(=O)C1 + O (water) → CC(=O)OC1CCN(O)C(=O)C1 + F (hydrogen fluoride)
Broken: N-F in CC(=O)OC1CCN(F)C(=O)C1 300.8, O-H in O (water) 496.4
Formed: N-O in CC(=O)OC1CCN(O)C(=O)C1 301.3, F-H in F (hydrogen fluoride) 570.3
ΔH = 797.2 - 871.6 = -74.4 kJ/mol

COC(=O)c1ccc2nc([N+](=O)[O-])[nH]c2c1 + [H][H] (hydrogen) → O=[N+]([O-])c1nc2ccccc2[nH]1 + COC=O (methyl formate)
Broken: C-C in COC(=O)c1ccc2nc([N+](=O)[O-])[nH]c2c1 452.9, H-H in [H][H] (hydrogen) 435.4
Formed: C-H in O=[N+]([O-])c1nc2ccccc2[nH]1 474.2, C-H in COC=O (methyl formate) 415.9
ΔH = 888.3 - 890.1 = -1.8 kJ/mol